## Computed bond dissociation enthalpies of ClN1CCOCC1 (gas phase, 298.15 K, some bonds left out, ±1.8 kJ/mol)

bond,radicals formed,bond dissociation enthalpy (kJ/mol)
C-H,ClN1C[CH]OCC1 + [H],407.0
Cl-N,[Cl] + C1COCC[N]1,244.7